# Calculated isomers (gas phase, 298.15 K)

## C5H9ClO3 (±1.7 kJ/mol)

isomer: relative enthalpy (kJ/mol)
CO[C@H](Cl)COC(C)=O: 72
COC(=O)[C@H](CO)CCl: 54
COC[C@H](Cl)CC(=O)O: 52
CC(=O)O[C@H](CO)CCl: 41
COC(=O)[C@H](Cl)CCO: 67
CC(=O)OC[C@H](Cl)CO: 32
O=C(O)CC[C@H](Cl)CO: 0
COC[C@H](Cl)OC(C)=O: 88

## C5H7F3N2O (±0.9 kJ/mol)

NC(=O)C/N=C/CC(F)(F)F: 0
NC(=O)C/N=C\CC(F)(F)F: 9

## C9H16BClO3 (±1 kJ/mol)

C=C[C@H]1C[C@H](OCB(O)O)[C@@](C)(Cl)C1: 0
C=C[C@H]1C[C@@H](OCB(O)O)[C@](C)(Cl)C1: 14
C=C[C@H]1C[C@H](OCB(O)O)[C@](C)(Cl)C1: 1
C=C[C@H]1C[C@@H](OCB(O)O)[C@@](C)(Cl)C1: 2

## C5H9BrO3S (±0.8 kJ/mol)

C[S@](=O)[C@H](Br)CCC(=O)O: 0
C[S@](=O)[C@@H](Br)CCC(=O)O: 1

## C6H8N2O3 (±2 kJ/mol)

C=C(C)[C@](O)(C#N)C[N+](=O)[O-]: 394
CC(=O)OCC(=O)NCC#N: 19
CC(=O)Nc1nc(CO)co1: 50
CC(=O)COC(=O)[C@H](N)C#N: 81
N#CCC(=O)C[C@H](O)C(N)=O: 12
CC(=O)NCOC(=O)CC#N: 0
COc1nc(C(=O)O)[nH]c1C: 3
N#C[C@H]1NCO[C@@H]2OCO[C@@H]21: 173
C#CN[C@H](NC(C)=O)C(=O)O: 135
CC(=O)CNC(=O)OCC#N: 36
C#CN1CCO[C@H]([N+](=O)[O-])C1: 549
CC(=O)NCC(=C=O)C(N)=O: 3

## C11H20BN3O4 (±1.2 kJ/mol)

O/N=C/[C@H]1[C@H](B(O)O)O[C@H]2CCCN[C@H]3CCN[C@]132: 3
O/N=C/[C@H]1[C@H](B(O)O)O[C@H]2CCCN[C@@H]3CCN[C@]312: 0
O/N=C/[C@H]1[C@@H](B(O)O)O[C@@H]2CCCN[C@@H]3CCN[C@]321: 7

## C12H15FN2O2S2 (±1.2 kJ/mol)

O=S(=O)(Nc1ccccc1F)[C@H]1N[C@H]2CCSC[C@@H]12: 7
O=S(=O)(Nc1ccccc1F)[C@H]1N[C@@H]2CCSC[C@@H]21: 0
O=S(=O)(Nc1ccccc1F)[C@H]1N[C@H]2CCSC[C@H]12: 16
O=S(=O)(Nc1ccccc1F)[C@H]1N[C@@H]2CCSC[C@H]21: 22

## C9H17FO2 (±2 kJ/mol)

CC(C)C[C@H](C)OC(=O)CCF: 0
CC(=O)O[C@H](CF)CC(C)(C)C: 0
COC(=O)[C@H](CCF)CC(C)C: 22
CC(C)(C)CC(=O)C[C@H](O)CF: 38
C[C@H](CC(C)(C)C)OC(=O)CF: 16